Conformers (computed, isolated molecules, atoms numbered as in the SMILES, hydrogens last, ±0.1 kcal/mol):

CO[C@@H]1[C@@H](CCO)C[C@@H]([N+](=O)[O-])C[C@H]2CCC[C@@H]21

conformer,shape,energy above the lowest (kcal/mol)
1,C1-O2-C3-C4 -81°; C3-C4-C5-C6 -74°; C4-C5-C6-O7 -61°; C5-C6-O7-H28 -174°; C8-C9-N10-O11 51°,0.00
2,C1-O2-C3-C4 -84°; C3-C4-C5-C6 -85°; C4-C5-C6-O7 63°; C5-C6-O7-H28 178°; C8-C9-N10-O11 -140°,0.75
3,C1-O2-C3-C4 -82°; C3-C4-C5-C6 -177°; C4-C5-C6-O7 172°; C5-C6-O7-H28 175°; C8-C9-N10-O11 45°,0.87
4,C1-O2-C3-C4 -83°; C3-C4-C5-C6 63°; C4-C5-C6-O7 -72°; C5-C6-O7-H28 -177°; C8-C9-N10-O11 45°,1.19
5,C1-O2-C3-C4 -81°; C3-C4-C5-C6 -177°; C4-C5-C6-O7 -81°; C5-C6-O7-H28 -180°; C8-C9-N10-O11 60°,1.79

CO[C@@H]1[C@@H](CCO)C[C@H]([N+](=O)[O-])C[C@@H]2CCC[C@@H]21

conformer,shape,energy above the lowest (kcal/mol)
1,C1-O2-C3-C4 -72°; C3-C4-C5-C6 -56°; C4-C5-C6-O7 -54°; C5-C6-O7-H28 -69°; C8-C9-N10-O11 -65°,0.00
2,C1-O2-C3-C4 -71°; C3-C4-C5-C6 -166°; C4-C5-C6-O7 61°; C5-C6-O7-H28 -82°; C8-C9-N10-O11 -75°,0.58
3,C1-O2-C3-C4 -70°; C3-C4-C5-C6 -165°; C4-C5-C6-O7 172°; C5-C6-O7-H28 71°; C8-C9-N10-O11 105°,0.69
4,C1-O2-C3-C4 -71°; C3-C4-C5-C6 -59°; C4-C5-C6-O7 -171°; C5-C6-O7-H28 -64°; C8-C9-N10-O11 -66°,0.88
5,C1-O2-C3-C4 -70°; C3-C4-C5-C6 -51°; C4-C5-C6-O7 -53°; C5-C6-O7-H28 -175°; C8-C9-N10-O11 -58°,2.00

CO[C@@H]1[C@@H](CCO)C[C@H]([N+](=O)[O-])C[C@H]2CCC[C@H]21

conformer,shape,energy above the lowest (kcal/mol)
1,C1-O2-C3-C4 -116°; C3-C4-C5-C6 -92°; C4-C5-C6-O7 78°; C5-C6-O7-H28 -29°; C8-C9-N10-O11 174°; hydrogen bond O7-H···O2 1.80 Å,0.00
2,C1-O2-C3-C4 63°; C3-C4-C5-C6 -169°; C4-C5-C6-O7 56°; C5-C6-O7-H28 177°; C8-C9-N10-O11 87°,0.21
3,C1-O2-C3-C4 66°; C3-C4-C5-C6 -64°; C4-C5-C6-O7 -60°; C5-C6-O7-H28 173°; C8-C9-N10-O11 128°,0.49
4,C1-O2-C3-C4 -99°; C3-C4-C5-C6 -159°; C4-C5-C6-O7 -177°; C5-C6-O7-H28 -62°; C8-C9-N10-O11 -1°,1.06
5,C1-O2-C3-C4 -141°; C3-C4-C5-C6 -64°; C4-C5-C6-O7 -178°; C5-C6-O7-H28 62°; C8-C9-N10-O11 -55°,1.64

CO[C@@H]1[C@@H](CN)C[C@@](/N=N/c2ccncn2)(C(F)(F)F)[C@@H]1F

conformer,shape,energy above the lowest (kcal/mol)
1,C1-O2-C3-C4 -178°; C3-C4-C5-N6 -72°; C4-C5-N6-H30 -70°; C7-C8-N9-N10 -24°; N9-N10-C11-C12 35°,0.00
2,C1-O2-C3-C4 -79°; C3-C4-C5-N6 56°; C4-C5-N6-H30 -162°; C7-C8-N9-N10 -5°; N9-N10-C11-C12 37°,0.51
3,C1-O2-C3-C4 -156°; C3-C4-C5-N6 -179°; C4-C5-N6-H30 58°; C7-C8-N9-N10 -1°; N9-N10-C11-C12 33°,1.45
4,C1-O2-C3-C4 -178°; C3-C4-C5-N6 180°; C4-C5-N6-H30 -176°; C7-C8-N9-N10 -29°; N9-N10-C11-C12 -146°,2.04
5,C1-O2-C3-C4 -179°; C3-C4-C5-N6 -68°; C4-C5-N6-H30 47°; C7-C8-N9-N10 -157°; N9-N10-C11-C12 -30°,3.44

CO[C@@H]1[C@@H](CN)C[C@](/N=N/c2ccncn2)(C(F)(F)F)[C@H]1F

conformer,shape,energy above the lowest (kcal/mol)
1,C1-O2-C3-C4 -159°; C3-C4-C5-N6 49°; C4-C5-N6-H30 177°; C7-C8-N9-N10 25°; N9-N10-C11-C12 -29°,0.00
2,C1-O2-C3-C4 -165°; C3-C4-C5-N6 -179°; C4-C5-N6-H30 -172°; C7-C8-N9-N10 47°; N9-N10-C11-C12 24°,0.23
3,C1-O2-C3-C4 -167°; C3-C4-C5-N6 -178°; C4-C5-N6-H30 -59°; C7-C8-N9-N10 48°; N9-N10-C11-C12 -32°,0.48
4,C1-O2-C3-C4 -170°; C3-C4-C5-N6 -77°; C4-C5-N6-H30 174°; C7-C8-N9-N10 55°; N9-N10-C11-C12 -103°; hydrogen bond N6-H···O2 2.29 Å,2.46
5,C1-O2-C3-C4 -170°; C3-C4-C5-N6 -76°; C4-C5-N6-H30 174°; C7-C8-N9-N10 50°; N9-N10-C11-C12 146°; hydrogen bond N6-H···O2 2.28 Å,2.83

CO[C@@H]1[C@@H](CSc2ccccc2)C[C@H](S(C)(=O)=O)[C@H]1[N+](=O)[O-]

conformer,shape,energy above the lowest (kcal/mol)
1,C1-O2-C3-C4 -170°; C3-C4-C5-S6 -178°; C4-C5-S6-C7 64°; C5-S6-C7-C8 -97°; C13-C14-S15-C16 179°,0.00
2,C1-O2-C3-C4 -169°; C3-C4-C5-S6 180°; C4-C5-S6-C7 58°; C5-S6-C7-C8 -140°; C13-C14-S15-C16 178°,0.58
3,C1-O2-C3-C4 -168°; C3-C4-C5-S6 -78°; C4-C5-S6-C7 76°; C5-S6-C7-C8 57°; C13-C14-S15-C16 174°,0.69
4,C1-O2-C3-C4 -170°; C3-C4-C5-S6 -66°; C4-C5-S6-C7 -63°; C5-S6-C7-C8 -73°; C13-C14-S15-C16 177°,0.86
5,C1-O2-C3-C4 -79°; C3-C4-C5-S6 -66°; C4-C5-S6-C7 -60°; C5-S6-C7-C8 -35°; C13-C14-S15-C16 179°,0.99